Computed vibrations (isolated molecules, harmonic):

**c1ccc(CNc2cc[nH]n2)cc1, C10H11N3**

Harmonic vibrations (cm^-1): 23, 37, 73, 102, 174, 250, 307, 341, 411, 412, 431, 502, 576, 616, 630, 644, 710, 713, 748, 760, 778, 855, 863, 863, 928, 940, 988, 991, 1006, 1012, 1019, 1050, 1065, 1091, 1104, 1134, 1172, 1196, 1214, 1238, 1245, 1293, 1327, 1352, 1375, 1420, 1467, 1488, 1500, 1519, 1534, 1557, 1602, 1634, 1656, 3008, 3078, 3172, 3180, 3188, 3197, 3207, 3261, 3278, 3580, 3707
Zero-point energy: 519.1 kJ/mol
Entropy at 298.15 K (vibrations below 60 cm^-1 counted as 60): 435.4 J/(mol K)
Rotational constants (GHz): 3.153, 0.322, 0.309

**c1ccc(CNc2ccc3c(c2)CCCCC3)cc1, C18H21N**

Harmonic vibrations (cm^-1): 22, 30, 34, 72, 118, 139, 174, 204, 237, 246, 277, 308, 330, 344, 400, 410, 419, 439, 460, 463, 500, 523, 536, 566, 626, 635, 671, 706, 713, 734, 744, 758, 808, 814, 822, 844, 863, 876, 883, 891, 920, 953, 957, 983, 990, 992, 1006, 1018, 1031, 1048, 1054, 1090, 1099, 1113, 1118, 1123, 1164, 1171, 1191, 1193, 1216, 1226, 1230, 1248, 1277, 1287, 1294, 1303, 1316, 1329, 1346, 1356, 1368, 1373, 1380, 1390, 1394, 1402, 1454, 1485, 1486, 1487, 1487, 1490, 1496, 1502, 1515, 1532, 1554, 1632, 1635, 1654, 1665, 2982, 3009, 3010, 3014, 3022, 3024, 3061, 3067, 3070, 3073, 3074, 3078, 3159, 3161, 3176, 3180, 3184, 3190, 3200, 3207, 3621
Zero-point energy: 916.5 kJ/mol
Entropy at 298.15 K (vibrations below 60 cm^-1 counted as 60): 530.2 J/(mol K)
Rotational constants (GHz): 0.707, 0.202, 0.176